## Computed effects of one substituent (isolated molecules, 298.15 K, ±0.6 kcal/mol)

### Bond dissociation enthalpy

substituent      molecule             product                      bond dissociation enthalpy (kcal/mol)
isopropyl        CC(C)c1ccc(F)s1      CC(C)c1c[c]c(F)s1 + [H]      117.6
vinyl            C=Cc1ccc(F)s1        C=Cc1c[c]c(F)s1 + [H]        117.9
H                Fc1cccs1             Fc1[c]ccs1 + [H]             117.8
fluoro           Fc1ccc(F)s1          Fc1[c]cc(F)s1 + [H]          117.9
methoxymethyl    COCc1ccc(F)s1        COCc1c[c]c(F)s1 + [H]        117.7
methoxycarbonyl  COC(=O)c1ccc(F)s1    COC(=O)c1c[c]c(F)s1 + [H]    118.1
bromo            Fc1ccc(Br)s1         Fc1[c]cc(Br)s1 + [H]         117.7
methylthio       CSc1ccc(F)s1         CSc1c[c]c(F)s1 + [H]         117.5
4-pyridyl        Fc1ccc(-c2ccncc2)s1  Fc1[c]cc(-c2ccncc2)s1 + [H]  118.0
propargyl        C#CCc1ccc(F)s1       C#CCc1c[c]c(F)s1 + [H]       117.7
chloro           Fc1ccc(Cl)s1         Fc1[c]cc(Cl)s1 + [H]         117.8
amino            Nc1ccc(F)s1          Nc1c[c]c(F)s1 + [H]          117.4

substituent  molecule                              product                                     bond dissociation enthalpy (kcal/mol)
amino        CS(=O)(=O)c1ccc2c(N)c[nH]c2c1         CS(=O)(=O)c1ccc2c(c1)[N]C=C2N + [H]         81.5
bromo        CS(=O)(=O)c1ccc2c(Br)c[nH]c2c1        CS(=O)(=O)c1ccc2c(c1)[N]C=C2Br + [H]        91.3
methylthio   CSc1c[nH]c2cc(S(C)(=O)=O)ccc12        CSC1=C[N]c2cc(S(C)(=O)=O)ccc21 + [H]        86.8
acetoxy      CC(=O)Oc1c[nH]c2cc(S(C)(=O)=O)ccc12   CC(=O)OC1=C[N]c2cc(S(C)(=O)=O)ccc21 + [H]   90.6
tert-butyl   CC(C)(C)c1c[nH]c2cc(S(C)(=O)=O)ccc12  CC(C)(C)C1=C[N]c2cc(S(C)(=O)=O)ccc21 + [H]  92.4
cyano        CS(=O)(=O)c1ccc2c(C#N)c[nH]c2c1       CS(=O)(=O)c1ccc2c(c1)[N]C=C2C#N + [H]       95.5
cyclopropyl  CS(=O)(=O)c1ccc2c(C3CC3)c[nH]c2c1     CS(=O)(=O)c1ccc2c(c1)[N]C=C2C1CC1 + [H]     90.0
fluoro       CS(=O)(=O)c1ccc2c(F)c[nH]c2c1         CS(=O)(=O)c1ccc2c(c1)[N]C=C2F + [H]         90.3
formyl       CS(=O)(=O)c1ccc2c(C=O)c[nH]c2c1       CS(=O)(=O)c1ccc2c(c1)[N]C=C2C=O + [H]       97.0
carbamoyl    CS(=O)(=O)c1ccc2c(C(N)=O)c[nH]c2c1    CS(=O)(=O)c1ccc2c(c1)[N]C=C2C(N)=O + [H]    95.3
isopropyl    CC(C)c1c[nH]c2cc(S(C)(=O)=O)ccc12     CC(C)C1=C[N]c2cc(S(C)(=O)=O)ccc21 + [H]     92.4
carboxy      CS(=O)(=O)c1ccc2c(C(=O)O)c[nH]c2c1    CS(=O)(=O)c1ccc2c(c1)[N]C=C2C(=O)O + [H]    97.5

### Hydrogenation of the C#C bond to C=C with [H][H]

substituent      molecule                   product                    reaction enthalpy (kcal/mol)
nitro            O=[N+]([O-])CC#CCc1ccccc1  O=[N+]([O-])CC=CCc1ccccc1  -42.7
vinyl            C=CCC#CCc1ccccc1           C=CCC=CCc1ccccc1           -39.3
fluoro           FCC#CCc1ccccc1             FCC=CCc1ccccc1             -42.8
methoxycarbonyl  COC(=O)CC#CCc1ccccc1       COC(=O)CC=CCc1ccccc1       -42.2
ethyl            CCCC#CCc1ccccc1            CCCC=CCc1ccccc1            -39.7
acetyl           CC(=O)CC#CCc1ccccc1        CC(=O)CC=CCc1ccccc1        -39.9
methylsulfonyl   CS(=O)(=O)CC#CCc1ccccc1    CS(=O)(=O)CC=CCc1ccccc1    -41.5
tert-butyl       CC(C)(C)CC#CCc1ccccc1      CC(C)(C)CC=CCc1ccccc1      -38.3
acetoxy          CC(=O)OCC#CCc1ccccc1       CC(=O)OCC=CCc1ccccc1       -41.2
H                CC#CCc1ccccc1              CC=CCc1ccccc1              -39.7
carbamoyl        NC(=O)CC#CCc1ccccc1        NC(=O)CC=CCc1ccccc1        -39.2
phenyl           C(#CCc1ccccc1)Cc1ccccc1    C(=CCc1ccccc1)Cc1ccccc1    -40.1